Reaction energies (computed, isolated molecules, 298.15 K, from a machine-learned potential, ±3 kJ/mol)

reaction: ΔH (kJ/mol)
COc1ccc(-c2ccccc2)o1 + chlorine, ClCl → ClCOc1ccc(-c2ccccc2)o1 + hydrogen chloride, Cl: -120.8
COc1ccc(-c2ccccc2)o1 + chlorine, ClCl → COc1ccc(-c2ccc(Cl)cc2)o1 + hydrogen chloride, Cl: -123.3
COc1ccc(-c2ccccc2)o1 + nitric acid, O[N+](=O)[O-] → COc1ccc(-c2ccc([N+](=O)[O-])cc2)o1 + water, O: -131.4
COc1ccc(-c2ccccc2)o1 + nitric acid, O[N+](=O)[O-] → COc1ccc(-c2cccc([N+](=O)[O-])c2)o1 + water, O: -129.5
COc1ccc(-c2ccccc2)o1 + chlorine, ClCl → COc1ccc(-c2cccc(Cl)c2)o1 + hydrogen chloride, Cl: -123.8
NCc1ccc(C(F)(F)F)s1 + nitric acid, O[N+](=O)[O-] → NCc1sc(C(F)(F)F)cc1[N+](=O)[O-] + water, O: -117.6
NCc1ccc(C(F)(F)F)s1 + nitric acid, O[N+](=O)[O-] → NCc1cc([N+](=O)[O-])c(C(F)(F)F)s1 + water, O: -95.7
NCc1ccc(C(F)(F)F)s1 + chlorine, ClCl → NC(Cl)c1ccc(C(F)(F)F)s1 + hydrogen chloride, Cl: -141.5
NCc1ccc(C(F)(F)F)s1 + methane, C → methylamine, CN + Cc1ccc(C(F)(F)F)s1: 15.7
NCc1ccc(C(F)(F)F)s1 + chlorine, ClCl → NCc1cc(Cl)c(C(F)(F)F)s1 + hydrogen chloride, Cl: -107.7
NCc1ccc(C(F)(F)F)s1 + methane, C → Cc1ccc(CN)s1 + fluoroform, FC(F)F: 14.0
NCc1ccc(C(F)(F)F)s1 + chlorine, ClCl → NCc1sc(C(F)(F)F)cc1Cl + hydrogen chloride, Cl: -116.9
COCCSCCCO + methane, C → 1-propanol, CCCO + COCCSC: 23.9
COCCSCCCO + hydrogen peroxide, OO → COCCS(=O)CCCO + water, O: -213.2
COCCSCCCO → COCCSCCC=O + hydrogen, [H][H]: 78.5
COCCSCCCO + chlorine, ClCl → COCC(Cl)SCCCO + hydrogen chloride, Cl: -112.3
COCCSCCCO + chlorine, ClCl → COCCSCC(Cl)CO + hydrogen chloride, Cl: -121.4
COCCSCCCO + methane, C → CCOC + CSCCCO: 15.5
COCCSCCCO → C=CCSCCOC + water, O: 40.6